# Geometry (calculated, isolated molecules, Å, at the energy minimum)

## CC(=O)O/N=C(\OCc1ccc(Cl)cn1)c1ccccc1, C15H13ClN2O3

Rotational constants (GHz): 0.340, 0.213, 0.163

34
C15H13ClN2O3
C 2.37 -2.19 -1.50
C 2.13 -2.43 -0.04
O 2.92 -2.90 0.72
O 0.91 -2.10 0.47
N 0.07 -1.43 -0.46
C -0.93 -0.88 0.14
O -1.20 -0.82 1.45
C -0.14 -0.59 2.41
C 0.82 0.47 1.95
C 2.19 0.24 1.96
C 3.04 1.26 1.54
C 2.47 2.45 1.13
Cl 3.45 3.76 0.58
C 1.08 2.59 1.14
N 0.27 1.62 1.56
C -1.96 -0.25 -0.71
C -2.73 0.79 -0.19
C -3.68 1.41 -1.00
C -3.86 0.99 -2.31
C -3.09 -0.05 -2.83
C -2.15 -0.68 -2.03
H 1.60 -2.67 -2.10
H 3.35 -2.57 -1.74
H 2.30 -1.12 -1.71
H 0.38 -1.52 2.63
H -0.68 -0.25 3.29
H 2.59 -0.72 2.26
H 4.11 1.13 1.53
H 0.62 3.52 0.82
H -2.57 1.11 0.82
H -4.27 2.22 -0.60
H -4.60 1.47 -2.93
H -3.24 -0.38 -3.84
H -1.55 -1.49 -2.41

## CC(=O)O/N=C/c1nncs1, C5H5N3O2S

Rotational constants (GHz): 3.455, 0.409, 0.367

16
C5H5N3O2S
C 2.40 -1.79 2.33
C 1.75 -0.56 1.77
O 1.95 0.57 2.08
O 0.85 -0.96 0.79
N 0.19 0.13 0.20
C -0.63 -0.31 -0.67
C -1.42 0.66 -1.41
N -2.29 0.28 -2.32
N -2.92 1.34 -2.90
C -2.51 2.48 -2.42
S -1.31 2.37 -1.20
H 2.89 -2.34 1.54
H 1.64 -2.44 2.77
H 3.11 -1.49 3.09
H -0.78 -1.36 -0.89
H -2.90 3.42 -2.76